Effects of one substituent, calculated (gas phase, 298.15 K, ±0.02 eV)

**Bond dissociation enthalpy**

substituent: molecule | product | bond dissociation enthalpy (eV)
acetamido: CC(=O)NC(CN)NC(=O)c1ccccc1 | CC(=O)NC([NH])CN + O=[C]c1ccccc1 | 4.138
methylthio: CSC(CN)NC(=O)c1ccccc1 | CSC([NH])CN + O=[C]c1ccccc1 | 4.140
tert-butyl: CC(C)(C)C(CN)NC(=O)c1ccccc1 | CC(C)(C)C([NH])CN + O=[C]c1ccccc1 | 4.176
phenyl: NCC(NC(=O)c1ccccc1)c1ccccc1 | [NH]C(CN)c1ccccc1 + O=[C]c1ccccc1 | 4.203
H: NCCNC(=O)c1ccccc1 | [NH]CCN + O=[C]c1ccccc1 | 4.205
ethynyl: C#CC(CN)NC(=O)c1ccccc1 | C#CC([NH])CN + O=[C]c1ccccc1 | 4.211
ethyl: CCC(CN)NC(=O)c1ccccc1 | CCC([NH])CN + O=[C]c1ccccc1 | 4.217
bromo: NCC(Br)NC(=O)c1ccccc1 | [NH]C(Br)CN + O=[C]c1ccccc1 | 4.231
fluoro: NCC(F)NC(=O)c1ccccc1 | [NH]C(F)CN + O=[C]c1ccccc1 | 4.231
methyl: CC(CN)NC(=O)c1ccccc1 | CC([NH])CN + O=[C]c1ccccc1 | 4.233
cyclopropyl: NCC(NC(=O)c1ccccc1)C1CC1 | [NH]C(CN)C1CC1 + O=[C]c1ccccc1 | 4.235
formyl: NCC(C=O)NC(=O)c1ccccc1 | [NH]C(C=O)CN + O=[C]c1ccccc1 | 4.246
acetoxy: CC(=O)OC(CN)NC(=O)c1ccccc1 | CC(=O)OC([NH])CN + O=[C]c1ccccc1 | 4.248
mercapto: NCC(S)NC(=O)c1ccccc1 | [NH]C(S)CN + O=[C]c1ccccc1 | 4.248
trifluoromethyl: NCC(NC(=O)c1ccccc1)C(F)(F)F | [NH]C(CN)C(F)(F)F + O=[C]c1ccccc1 | 4.248
dimethylamino: CN(C)C(CN)NC(=O)c1ccccc1 | CN(C)C([NH])CN + O=[C]c1ccccc1 | 4.249
chloro: NCC(Cl)NC(=O)c1ccccc1 | [NH]C(Cl)CN + O=[C]c1ccccc1 | 4.250
methoxycarbonyl: COC(=O)C(CN)NC(=O)c1ccccc1 | COC(=O)C([NH])CN + O=[C]c1ccccc1 | 4.251
vinyl: C=CC(CN)NC(=O)c1ccccc1 | C=CC([NH])CN + O=[C]c1ccccc1 | 4.253
isopropyl: CC(C)C(CN)NC(=O)c1ccccc1 | CC(C)C([NH])CN + O=[C]c1ccccc1 | 4.253
nitro: NCC(NC(=O)c1ccccc1)[N+](=O)[O-] | [NH]C(CN)[N+](=O)[O-] + O=[C]c1ccccc1 | 4.254
cyano: N#CC(CN)NC(=O)c1ccccc1 | N#CC([NH])CN + O=[C]c1ccccc1 | 4.261
amino: NCC(N)NC(=O)c1ccccc1 | [NH]C(N)CN + O=[C]c1ccccc1 | 4.268
acetyl: CC(=O)C(CN)NC(=O)c1ccccc1 | CC(=O)C([NH])CN + O=[C]c1ccccc1 | 4.270
hydroxymethyl: NCC(CO)NC(=O)c1ccccc1 | [NH]C(CN)CO + O=[C]c1ccccc1 | 4.298
hydroxy: NCC(O)NC(=O)c1ccccc1 | [NH]C(O)CN + O=[C]c1ccccc1 | 4.302
methoxy: COC(CN)NC(=O)c1ccccc1 | COC([NH])CN + O=[C]c1ccccc1 | 4.315
methylsulfonyl: CS(=O)(=O)C(CN)NC(=O)c1ccccc1 | CS(=O)(=O)C([NH])CN + O=[C]c1ccccc1 | 4.317
aminomethyl: NCC(CN)NC(=O)c1ccccc1 | [NH]C(CN)CN + O=[C]c1ccccc1 | 4.319
carbamoyl: NCC(NC(=O)c1ccccc1)C(N)=O | [NH]C(CN)C(N)=O + O=[C]c1ccccc1 | 4.335
carboxy: NCC(NC(=O)c1ccccc1)C(=O)O | [NH]C(CN)C(=O)O + O=[C]c1ccccc1 | 4.359

**Proton affinity**

substituent: molecule | product | proton affinity (eV)
nitro: CC(C)c1nc([N+](=O)[O-])c[nH]1 | CC(C)c1[nH]cc([N+](=O)[O-])[nH+]1 | 9.431
cyano: CC(C)c1nc(C#N)c[nH]1 | CC(C)c1[nH]cc(C#N)[nH+]1 | 9.473
trifluoromethyl: CC(C)c1nc(C(F)(F)F)c[nH]1 | CC(C)c1[nH]cc(C(F)(F)F)[nH+]1 | 9.612
fluoro: CC(C)c1nc(F)c[nH]1 | CC(C)c1[nH]cc(F)[nH+]1 | 9.658
methylsulfonyl: CC(C)c1nc(S(C)(=O)=O)c[nH]1 | CC(C)c1[nH]cc(S(C)(=O)=O)[nH+]1 | 9.695
chloro: CC(C)c1nc(Cl)c[nH]1 | CC(C)c1[nH]cc(Cl)[nH+]1 | 9.811
formyl: CC(C)c1nc(C=O)c[nH]1 | CC(C)c1[nH]cc(C=O)[nH+]1 | 9.845
bromo: CC(C)c1nc(Br)c[nH]1 | CC(C)c1[nH]cc(Br)[nH+]1 | 9.852
carboxy: CC(C)c1nc(C(=O)O)c[nH]1 | CC(C)c1[nH]cc(C(=O)O)[nH+]1 | 9.876
carbamoyl: CC(C)c1nc(C(N)=O)c[nH]1 | CC(C)c1[nH]cc(C(N)=O)[nH+]1 | 9.899
hydroxy: CC(C)c1nc(O)c[nH]1 | CC(C)c1[nH]cc(O)[nH+]1 | 9.926
acetyl: CC(=O)c1c[nH]c(C(C)C)n1 | CC(=O)c1c[nH]c(C(C)C)[nH+]1 | 10.005
ethynyl: C#Cc1c[nH]c(C(C)C)n1 | C#Cc1c[nH]c(C(C)C)[nH+]1 | 10.024
acetoxy: CC(=O)Oc1c[nH]c(C(C)C)n1 | CC(=O)Oc1c[nH]c(C(C)C)[nH+]1 | 10.058
methoxycarbonyl: COC(=O)c1c[nH]c(C(C)C)n1 | COC(=O)c1c[nH]c(C(C)C)[nH+]1 | 10.096
H: CC(C)c1ncc[nH]1 | CC(C)c1[nH]cc[nH+]1 | 10.105
methylthio: CSc1c[nH]c(C(C)C)n1 | CSc1c[nH]c(C(C)C)[nH+]1 | 10.108
methoxy: COc1c[nH]c(C(C)C)n1 | COc1c[nH]c(C(C)C)[nH+]1 | 10.138
vinyl: C=Cc1c[nH]c(C(C)C)n1 | C=Cc1c[nH]c(C(C)C)[nH+]1 | 10.140
amino: CC(C)c1nc(N)c[nH]1 | CC(C)c1[nH]cc(N)[nH+]1 | 10.164
acetamido: CC(=O)Nc1c[nH]c(C(C)C)n1 | CC(=O)Nc1c[nH]c(C(C)C)[nH+]1 | 10.187
phenyl: CC(C)c1nc(-c2ccccc2)c[nH]1 | CC(C)c1[nH]cc(-c2ccccc2)[nH+]1 | 10.215
hydroxymethyl: CC(C)c1nc(CO)c[nH]1 | CC(C)c1[nH]cc(CO)[nH+]1 | 10.220
cyclopropyl: CC(C)c1nc(C2CC2)c[nH]1 | CC(C)c1[nH]cc(C2CC2)[nH+]1 | 10.237
methyl: Cc1c[nH]c(C(C)C)n1 | Cc1c[nH]c(C(C)C)[nH+]1 | 10.239
ethyl: CCc1c[nH]c(C(C)C)n1 | CCc1c[nH]c(C(C)C)[nH+]1 | 10.274
dimethylamino: CC(C)c1nc(N(C)C)c[nH]1 | CC(C)c1[nH]cc(N(C)C)[nH+]1 | 10.275
isopropyl: CC(C)c1c[nH]c(C(C)C)n1 | CC(C)c1c[nH]c(C(C)C)[nH+]1 | 10.291
tert-butyl: CC(C)c1nc(C(C)(C)C)c[nH]1 | CC(C)c1[nH]cc(C(C)(C)C)[nH+]1 | 10.307
benzyl: CC(C)c1nc(Cc2ccccc2)c[nH]1 | CC(C)c1[nH]cc(Cc2ccccc2)[nH+]1 | 10.374
aminomethyl: CC(C)c1nc(CN)c[nH]1 | CC(C)c1[nH]cc(CN)[nH+]1 | 10.402